Bonds broken and formed (computed, gas phase, 298.15 K, bond dissociation enthalpies in kJ/mol, machine-learned potential, ±2 kJ/mol)

N#Cc1ccc2c(Br)c[nH]c2c1 + water (O) → N#CO + Brc1c[nH]c2ccccc12
Broken: C-C in N#Cc1ccc2c(Br)c[nH]c2c1 564, O-H in water (O) 496
Formed: C-O in N#CO 492, C-H in Brc1c[nH]c2ccccc12 473
ΔH = 1060 - 965 = 95 kJ/mol